Geometry, computed (isolated molecules, Å, at the energy minimum):

**O=C(O)[C@H](O)/C=C/c1ccco1, C8H8O4**

Rotational constants (GHz): 2.363, 0.413, 0.375

20
O=C(O)[C@H](O)/C=C/c1ccco1
O -2.3398 1.3022 -1.1594
C -0.5847 -0.2431 0.3262
C -0.2260 0.1478 -0.9000
C 0.2080 -1.0933 1.1794
C 1.9507 -2.3071 1.7061
H -2.3559 2.2511 -0.9824
H -1.5366 0.0775 0.7266
O -0.7935 3.4075 -1.6451
H -1.2559 0.5448 -2.7190
H -0.8953 -1.3925 3.0282
C -0.3850 2.3407 -2.0250
H 0.7146 -0.1649 -1.3341
C -1.1007 1.0313 -1.7500
H 2.9133 -2.7336 1.4952
H 1.2944 -2.9144 3.6856
H 1.1348 3.0537 -2.8361
O 0.7423 2.1780 -2.7266
C 1.1190 -2.3721 2.7741
C -0.0202 -1.5803 2.4320
O 1.4165 -1.5332 0.7244

**O=C(O)[C@H](O)/C=C\c1ccco1, C8H8O4**

Rotational constants (GHz): 2.020, 0.578, 0.503

20
O=C(O)[C@H](O)/C=C\c1ccco1
H -3.2152 0.7684 1.8900
O -1.8917 0.0254 3.2001
O 0.1687 -0.1531 2.4003
H 0.6179 0.0089 1.5567
H -0.9892 1.2896 0.5000
C -1.1327 0.0994 2.2712
H 2.8739 1.6057 0.0057
O -2.9472 0.9480 0.9777
O 1.1500 0.4694 -0.1886
C 2.3747 0.8934 -0.6241
H 1.4928 -1.2061 -2.9720
C 1.5965 -0.5691 -2.1117
H -2.4763 -1.3026 -0.0192
C -0.6050 -1.0548 -0.9044
C 0.6786 -0.4285 -1.1167
C 2.6910 0.2934 -1.7940
H 3.5920 0.4446 -2.3599
H -0.7738 -1.9183 -1.5340
C -1.6272 0.4866 0.8751
C -1.5779 -0.7004 -0.0521

**COC(=O)CC([SiH3])(OC)OC, C6H14O4Si**

Rotational constants (GHz): 1.390, 0.627, 0.559

25
COC(=O)CC([SiH3])(OC)OC
C 1.1775 -0.7390 2.2456
Si 1.6982 1.5095 0.1082
H 2.0978 2.2888 1.2980
H 2.1871 -0.4607 1.9335
H 1.3856 2.4446 -0.9858
H 0.4811 -2.5836 -2.9932
H -1.2072 1.2863 -0.9691
C -0.1836 -0.4161 -1.6771
O -0.5040 1.4598 1.5448
C -0.3821 -2.0266 -3.3464
H -1.7378 -0.2381 -0.2382
H 1.1912 -1.7624 2.6073
C -0.8702 0.3284 -0.5688
H 2.8023 0.6046 -0.2435
O 0.2760 -0.7088 1.1532
O 0.9544 -0.2136 -2.0247
H -0.0679 -1.3347 -4.1230
H -1.1495 -2.6968 -3.7142
C 0.0769 0.5778 0.6005
O -0.9853 -1.3119 -2.2599
H -1.9435 1.6709 2.9392
H -1.8004 0.0191 2.3006
H -2.5708 1.2948 1.3254
H 0.8532 -0.0707 3.0435
C -1.7789 1.0784 2.0442

**C=C[C@H](O)C[C@@H](C=C)S(C)(=O)=O, C8H14O3S**

Rotational constants (GHz): 1.345, 0.474, 0.422

26
C=C[C@H](O)C[C@@H](C=C)S(C)(=O)=O
H -3.4910 0.0936 1.2807
H -1.1497 0.1358 -0.9401
H -1.7078 -2.1957 -0.7290
H 1.5351 -1.2637 -0.2545
H 1.0964 0.8104 1.0199
O -1.5629 2.7309 0.0077
C 2.9743 0.1743 -0.8630
H -3.6365 0.8811 -0.3273
O -1.3426 1.6245 2.2208
C -1.4079 -2.1536 0.3099
H 1.5443 -0.9576 -2.5906
H -3.9682 1.8123 1.1588
C 4.0117 -0.5408 -0.4311
H 3.8665 -1.5082 0.0323
H 5.0255 -0.1790 -0.5198
H -0.6221 -1.0003 1.8835
H -1.4984 -3.0574 0.8948
C -0.7581 0.2379 0.0726
H 3.1238 1.1417 -1.3303
C 1.5567 -0.2922 -0.7594
O 0.9660 -0.4106 -2.0547
H 0.7488 1.6699 -0.4850
C -0.9305 -1.0306 0.8446
C 0.7008 0.6991 0.0096
C -3.3743 1.0148 0.7186
S -1.6998 1.5636 0.8308

**C#CC[C@H](C=C)C[C@H](C=C)c1ccc(Cl)cc1, C16H17Cl**

Rotational constants (GHz): 0.520, 0.251, 0.234

34
C#CC[C@H](C=C)C[C@H](C=C)c1ccc(Cl)cc1
H 1.2190 3.6618 0.1473
C 2.3505 -0.0232 0.1753
H -1.3108 -3.0000 -1.2255
H 2.6736 -1.0562 0.1765
C -3.1401 0.7825 -1.3322
H -0.5673 -0.0259 -1.4581
H -2.6142 -0.6853 -2.7244
H -0.3238 1.9020 0.9253
C 0.0043 -0.8326 2.5991
C -0.7253 -2.1357 -1.5293
H 0.5806 -1.7540 0.7927
C 2.8076 2.2845 -0.2644
Cl 3.8891 3.5260 -0.8044
C 1.5303 2.6278 0.1594
C 0.3717 -2.3149 -2.2638
H -1.8635 -1.5369 0.8503
H -0.6715 -1.5957 2.9732
C -3.5210 1.8954 -1.0681
C -1.2516 -0.7182 0.4578
H 4.2240 0.7136 -0.5979
C 0.1409 -0.7986 1.0980
H -1.7428 0.2081 0.7611
H 1.3041 0.7382 3.1532
H 0.6905 -3.3010 -2.5701
C 0.6202 -0.0364 3.4714
H 0.9776 -1.4735 -2.5754
H -3.3287 -1.3020 -1.2452
C -1.2304 -0.8025 -1.0693
C 1.0651 0.2900 0.6105
H 0.4513 -0.1485 4.5327
C 3.2284 0.9634 -0.2626
H -3.8698 2.8732 -0.8463
C 0.6693 1.6288 0.5950
C -2.6372 -0.5542 -1.6418

**C#CC[C@H](C=C)C[C@@H](C=C)c1ccc(Cl)cc1, C16H17Cl**

Rotational constants (GHz): 0.595, 0.229, 0.201

34
C#CC[C@H](C=C)C[C@@H](C=C)c1ccc(Cl)cc1
C 0.2414 3.5632 -0.8740
H -1.1547 1.4236 1.3202
H -1.4071 -2.0368 4.2892
H -4.7873 1.6242 0.2397
C 2.2379 -0.2929 -0.1744
H -0.1592 -2.5038 3.0085
H 0.1306 -0.0748 -2.8048
H -2.3500 -0.3699 2.7844
C 1.1317 0.1201 -0.9197
C -4.0167 0.8965 0.1795
H 0.7136 4.5301 -0.7792
H -0.7102 1.1688 -1.0495
C 3.1622 -1.1894 -0.6944
H 2.3850 0.0843 0.8293
C 2.9782 -1.6827 -1.9798
C -3.1531 0.0579 0.1045
H 1.7634 -1.6819 -3.7429
H 0.4105 0.7735 1.7601
H -2.5061 -1.9300 0.1710
C -2.0818 -0.9346 0.0351
H -0.1912 -1.4359 0.8785
H 4.0160 -1.5069 -0.1143
C -0.3925 0.7002 1.0228
Cl 4.1256 -2.8025 -2.6349
C -0.9993 -1.8864 3.3001
H -0.6614 3.5038 -1.4682
C 0.7471 2.4832 -0.2820
C -1.5071 -0.9773 2.4693
C 1.8906 -1.2898 -2.7447
H -1.6406 -0.9130 -0.9627
C -0.9817 -0.7116 1.0910
H 1.6543 2.5683 0.3086
C 0.1352 1.1120 -0.3595
C 0.9768 -0.3892 -2.2069